## Calculated reaction enthalpies from bond strengths (gas phase, 298.15 K, bond dissociation enthalpies in kcal/mol, from a machine-learned potential, ±0.5 kcal/mol)

O=[N+]([O-])CCCCF + hydrogen ([H][H]) -> CCF + CC[N+](=O)[O-]; broken C-C in O=[N+]([O-])CCCCF 91.9, H-H in hydrogen ([H][H]) 104.1; formed C-H in CCF 102.9, C-H in CC[N+](=O)[O-] 102.9; ΔH 196.0 - 205.8 = -9.8 kcal/mol

O=[N+]([O-])CCCCO + chloromethane (CCl) -> CCCC[N+](=O)[O-] + OCCl; broken C-C in O=[N+]([O-])CCCCO 87.8, C-Cl in chloromethane (CCl) 83.6; formed C-C in CCCC[N+](=O)[O-] 90.1, C-Cl in OCCl 83.2; ΔH 171.4 - 173.3 = -1.9 kcal/mol

O=[N+]([O-])CCCN[N+](=O)[O-] + hydrogen bromide (Br) -> O=[N+]([O-])CBr + CCN[N+](=O)[O-]; broken C-C in O=[N+]([O-])CCCN[N+](=O)[O-] 92.2, Br-H in hydrogen bromide (Br) 87.2; formed C-Br in O=[N+]([O-])CBr 63.4, C-H in CCN[N+](=O)[O-] 102.7; ΔH 179.4 - 166.1 = 13.3 kcal/mol